## Computed tautomers (isolated molecules, 298.15 K, machine-learned potential, ±1.6 kJ/mol)

{"tautomer_a": "CN(C)CC(=N)O", "tautomer_b": "CN(C)CC(N)=O", "delta_h_a_to_b_kj_per_mol": -51, "delta_g_a_to_b_kj_per_mol": -53}
{"tautomer_a": "CN(C)CC(=N)O", "tautomer_b": "CN(C)C=C(N)O", "delta_h_a_to_b_kj_per_mol": 51, "delta_g_a_to_b_kj_per_mol": 48}
{"tautomer_a": "C=CCCC(=O)C=C", "tautomer_b": "C=CCC=C(O)C=C", "delta_h_a_to_b_kj_per_mol": 37, "delta_g_a_to_b_kj_per_mol": 37}
{"tautomer_a": "CC(=O)CCCN(C)C", "tautomer_b": "CC(O)=CCCN(C)C", "delta_h_a_to_b_kj_per_mol": 29, "delta_g_a_to_b_kj_per_mol": 30}
{"tautomer_a": "CC(=O)CCCN(C)C", "tautomer_b": "C=C(O)CCCN(C)C", "delta_h_a_to_b_kj_per_mol": 57, "delta_g_a_to_b_kj_per_mol": 56}
{"tautomer_a": "CC(C=O)S(C)(=O)=O", "tautomer_b": "CC(=CO)S(C)(=O)=O", "delta_h_a_to_b_kj_per_mol": 6, "delta_g_a_to_b_kj_per_mol": 10}
{"tautomer_a": "CC#CC(O)CC(C)=O", "tautomer_b": "CC#CC(O)C=C(C)O", "delta_h_a_to_b_kj_per_mol": 41, "delta_g_a_to_b_kj_per_mol": 42}
{"tautomer_a": "CC#CC(O)CC(C)=O", "tautomer_b": "C=C(O)CC(O)C#CC", "delta_h_a_to_b_kj_per_mol": 48, "delta_g_a_to_b_kj_per_mol": 49}
{"tautomer_a": "CC(CCCO)C(=O)O", "tautomer_b": "CC(CCCO)=C(O)O", "delta_h_a_to_b_kj_per_mol": 87, "delta_g_a_to_b_kj_per_mol": 84}
{"tautomer_a": "CCC=NC(C)=O", "tautomer_b": "C=C(O)N=CCC", "delta_h_a_to_b_kj_per_mol": 64, "delta_g_a_to_b_kj_per_mol": 68}